Geometry and vibrations, calculated (gas phase, Å, at the energy minimum):

CN(C)c1ncnc2c1CCCC2, C10H15N3

28
CN(C)c1ncnc2c1CCCC2
H -2.980 -0.916 -1.563
H 1.845 -1.792 2.673
C -1.701 -0.752 2.089
N 1.700 -0.228 1.292
H 1.901 1.496 0.097
H 2.257 1.742 1.809
C 2.239 -0.793 2.520
H 1.991 -0.190 3.398
N -2.409 -0.488 1.005
H 0.174 0.080 -3.490
C -1.700 -0.143 -0.088
C 0.317 -0.285 1.159
H -2.253 -1.063 2.966
C -1.715 0.538 -2.532
H -3.340 0.724 -1.096
N -0.378 -0.672 2.230
H 3.401 0.866 0.776
C 0.448 0.204 -1.361
C -0.374 -0.179 -2.584
H -0.537 -1.260 -2.599
C -0.316 -0.030 -0.081
C 2.344 1.039 0.972
C -2.519 0.048 -1.336
H -1.536 1.614 -2.447
H 3.321 -0.842 2.413
H 1.383 -0.358 -1.316
H -2.283 0.381 -3.448
H 0.721 1.258 -1.461

Harmonic vibrations (cm^-1): 81, 88, 111, 134, 185, 213, 246, 256, 305, 335, 358, 374, 444, 474, 502, 520, 556, 605, 646, 668, 794, 847, 854, 864, 893, 926, 967, 989, 1005, 1055, 1080, 1095, 1109, 1124, 1154, 1161, 1176, 1195, 1224, 1243, 1258, 1279, 1284, 1318, 1357, 1371, 1384, 1387, 1392, 1436, 1449, 1465, 1477, 1485, 1490, 1493, 1498, 1504, 1508, 1513, 1538, 1593, 1613, 2991, 3015, 3016, 3027, 3033, 3038, 3072, 3086, 3087, 3092, 3094, 3097, 3160, 3176, 3192
Zero-point energy: 153.1 kcal/mol
Entropy at 298.15 K (vibrations below 60 cm^-1 counted as 60): 441.3 J/(mol K)
Rotational constants (GHz): 1.325, 0.676, 0.478

CN(C)c1ncnc2cc(C#Cn3nc(C#N)nc3Cl)ccc12, C15H10ClN7

33
CN(C)c1ncnc2cc(C#Cn3nc(C#N)nc3Cl)ccc12
C -6.030 -1.279 3.289
C 2.765 0.762 -1.508
H 4.237 1.723 -3.434
N -8.314 -2.490 3.232
N 2.266 1.974 0.937
C 4.275 0.641 -3.381
H 3.888 -1.791 -2.859
Cl -3.369 0.831 4.843
C -0.715 -0.436 -0.686
H 2.396 -1.520 -3.771
C -3.047 -0.357 1.983
H -1.540 -0.987 -1.113
N 3.595 1.673 -1.031
C -0.842 0.100 0.620
C 1.514 0.494 -0.845
C 0.169 0.869 1.154
C 0.439 -0.240 -1.398
N -5.198 -1.331 2.265
C -7.292 -1.949 3.253
N -4.158 -0.579 2.719
H 3.996 2.968 0.517
N -5.613 -0.555 4.369
C 1.347 1.107 0.415
N 3.109 0.137 -2.675
H 2.349 -1.709 -2.010
C -2.037 -0.139 1.365
H 4.261 0.223 -4.386
C 3.285 2.235 0.160
H 0.077 1.326 2.128
H 0.510 -0.624 -2.404
C 2.914 -1.297 -2.838
C -4.442 -0.134 3.976
H 5.205 0.354 -2.884

Harmonic vibrations (cm^-1): 6, 21, 25, 62, 71, 84, 106, 121, 136, 148, 178, 194, 210, 223, 256, 264, 289, 305, 344, 359, 377, 419, 429, 447, 465, 484, 510, 517, 532, 545, 569, 608, 632, 661, 666, 679, 698, 720, 738, 791, 808, 849, 867, 916, 952, 977, 988, 993, 1024, 1080, 1090, 1111, 1133, 1145, 1163, 1181, 1190, 1231, 1262, 1275, 1293, 1327, 1363, 1368, 1372, 1422, 1443, 1450, 1454, 1474, 1486, 1491, 1498, 1506, 1513, 1517, 1528, 1560, 1596, 1608, 1663, 2306, 2335, 3022, 3025, 3084, 3106, 3163, 3167, 3182, 3202, 3211, 3220
Zero-point energy: 147.4 kcal/mol
Entropy at 298.15 K (vibrations below 60 cm^-1 counted as 60): 613.1 J/(mol K)
Rotational constants (GHz): 0.669, 0.080, 0.072

CN(C)c1ncnc2cncnc12, C8H9N5

22
CN(C)c1ncnc2cncnc12
C -0.697 -0.783 2.192
N -0.430 -1.317 0.865
N 0.339 0.705 -2.686
C 1.141 2.669 0.738
C 0.356 0.770 -0.242
C -0.162 -0.588 -0.238
C 0.563 1.342 -1.505
N -0.348 -1.197 -1.408
H -0.392 0.251 2.255
H -0.237 -3.192 -0.049
H -1.898 -2.734 0.316
N 0.669 1.453 0.887
C -0.868 -2.691 0.676
C 1.058 2.668 -1.519
H -1.763 -0.875 2.411
H -0.802 -3.192 1.638
H 1.396 3.208 1.640
H -0.258 -1.089 -3.454
H -0.143 -1.364 2.928
H 1.212 3.153 -2.475
N 1.345 3.333 -0.424
C -0.083 -0.527 -2.545

Harmonic vibrations (cm^-1): 48, 76, 99, 140, 184, 210, 236, 283, 347, 386, 427, 486, 490, 519, 574, 614, 624, 710, 714, 840, 853, 875, 944, 973, 996, 1007, 1088, 1109, 1121, 1130, 1173, 1191, 1206, 1257, 1299, 1311, 1369, 1386, 1407, 1451, 1454, 1459, 1484, 1488, 1505, 1506, 1523, 1571, 1580, 1615, 1636, 3022, 3038, 3090, 3118, 3167, 3180, 3180, 3195, 3216
Zero-point energy: 108.9 kcal/mol
Entropy at 298.15 K (vibrations below 60 cm^-1 counted as 60): 431.5 J/(mol K)
Rotational constants (GHz): 1.427, 0.741, 0.493